**Binding of pairs of molecules (calculated, gas phase, best geometry found, against the relaxed molecules far apart, from a machine-learned potential, ±0.004 eV)**

pair,binding energy (eV)
C/N=C/C#N with ClC(Cl)Cl,0.216
Br[C@@H]1CCO1 with Fc1ccccc1,0.181